## Computed bond strengths (isolated molecules, 298.15 K, ±3 kJ/mol)

### O=C(OCCO)c1cccc(-c2ccccc2)c1

bond  radicals formed                          bond dissociation enthalpy (kJ/mol)
C-O   O=[C]c1cccc(-c2ccccc2)c1 + [O]CCO        420.3
C-O   [O]C(=O)c1cccc(-c2ccccc2)c1 + [CH2]CO    378.3
C-C   [CH2]OC(=O)c1cccc(-c2ccccc2)c1 + [CH2]O  364.7
C-O   [CH2]COC(=O)c1cccc(-c2ccccc2)c1 + [OH]   400.3
C-C   O=[C]OCCO + [c]1cccc(-c2ccccc2)c1        451.9
C-C   O=C(OCCO)c1c[c]ccc1 + [c]1ccccc1         495.3
C-H   O=C(O[CH]CO)c1cccc(-c2ccccc2)c1 + [H]    417.0
C-H   O=C(OC[CH]O)c1cccc(-c2ccccc2)c1 + [H]    381.7
O-H   [O]CCOC(=O)c1cccc(-c2ccccc2)c1 + [H]     446.6
C-H   O=C(OCCO)c1[c]ccc(-c2ccccc2)c1 + [H]     476.7
C-H   O=C(OCCO)c1c[c]cc(-c2ccccc2)c1 + [H]     472.7
C-H   O=C(OCCO)c1cc[c]c(-c2ccccc2)c1 + [H]     471.4
C-H   O=C(OCCO)c1cccc(-c2[c]cccc2)c1 + [H]     470.3
C-H   O=C(OCCO)c1cccc(-c2c[c]ccc2)c1 + [H]     471.6
C-H   O=C(OCCO)c1cccc(-c2cc[c]cc2)c1 + [H]     473.1
C-H   O=C(OCCO)c1[c]c(-c2ccccc2)ccc1 + [H]     475.0

### O=C(OCCO)c1cccc(C(F)(F)F)c1

bond  radicals formed                         bond dissociation enthalpy (kJ/mol)
C-O   O=[C]c1cccc(C(F)(F)F)c1 + [O]CCO        422.0
C-O   [O]C(=O)c1cccc(C(F)(F)F)c1 + [CH2]CO    382.0
C-C   [CH2]OC(=O)c1cccc(C(F)(F)F)c1 + [CH2]O  364.5
C-O   [CH2]COC(=O)c1cccc(C(F)(F)F)c1 + [OH]   400.3
C-C   O=[C]OCCO + FC(F)(F)c1c[c]ccc1          450.4
C-C   O=C(OCCO)c1c[c]ccc1 + F[C](F)F          460.2
C-F   O=C(OCCO)c1cccc([C](F)F)c1 + [F]        498.5
C-H   O=C(O[CH]CO)c1cccc(C(F)(F)F)c1 + [H]    415.2
C-H   O=C(OC[CH]O)c1cccc(C(F)(F)F)c1 + [H]    381.5
O-H   [O]CCOC(=O)c1cccc(C(F)(F)F)c1 + [H]     446.5
C-H   O=C(OCCO)c1[c]ccc(C(F)(F)F)c1 + [H]     477.4
C-H   O=C(OCCO)c1c[c]cc(C(F)(F)F)c1 + [H]     475.9
C-H   O=C(OCCO)c1cc[c]c(C(F)(F)F)c1 + [H]     478.6
C-H   O=C(OCCO)c1[c]c(C(F)(F)F)ccc1 + [H]     480.8

### O=C(OCCO)c1cccc(CO)c1

bond  radicals formed                   bond dissociation enthalpy (kJ/mol)
C-O   O=[C]c1cccc(CO)c1 + [O]CCO        419.1
C-O   [O]C(=O)c1cccc(CO)c1 + [CH2]CO    377.9
C-C   [CH2]OC(=O)c1cccc(CO)c1 + [CH2]O  363.8
C-O   [CH2]COC(=O)c1cccc(CO)c1 + [OH]   399.1
C-C   O=[C]OCCO + OCc1c[c]ccc1          450.4
C-C   O=C(OCCO)c1c[c]ccc1 + [CH2]O      415.2
C-O   [CH2]c1cccc(C(=O)OCCO)c1 + [OH]   340.3
C-H   O=C(O[CH]CO)c1cccc(CO)c1 + [H]    413.8
C-H   O=C(OC[CH]O)c1cccc(CO)c1 + [H]    380.9
O-H   [O]CCOC(=O)c1cccc(CO)c1 + [H]     445.6
C-H   O=C(OCCO)c1[c]ccc(CO)c1 + [H]     475.2
C-H   O=C(OCCO)c1c[c]cc(CO)c1 + [H]     472.5
C-H   O=C(OCCO)c1cc[c]c(CO)c1 + [H]     471.7
C-H   O=C(OCCO)c1cccc([CH]O)c1 + [H]    347.3
O-H   [O]Cc1cccc(C(=O)OCCO)c1 + [H]     439.8
C-H   O=C(OCCO)c1[c]c(CO)ccc1 + [H]     476.2

### O=C(OCCO)c1cccc(F)c1

bond  radicals formed                  bond dissociation enthalpy (kJ/mol)
C-O   O=[C]c1cccc(F)c1 + [O]CCO        420.8
C-O   [O]C(=O)c1cccc(F)c1 + [CH2]CO    380.4
C-C   [CH2]OC(=O)c1cccc(F)c1 + [CH2]O  364.5
C-O   [CH2]COC(=O)c1cccc(F)c1 + [OH]   400.1
C-C   O=[C]OCCO + Fc1c[c]ccc1          449.8
C-F   O=C(OCCO)c1c[c]ccc1 + [F]        528.2
C-H   O=C(O[CH]CO)c1cccc(F)c1 + [H]    415.1
C-H   O=C(OC[CH]O)c1cccc(F)c1 + [H]    381.6
O-H   [O]CCOC(=O)c1cccc(F)c1 + [H]     446.5
C-H   O=C(OCCO)c1[c]ccc(F)c1 + [H]     479.3
C-H   O=C(OCCO)c1c[c]cc(F)c1 + [H]     474.7
C-H   O=C(OCCO)c1cc[c]c(F)c1 + [H]     482.9
C-H   O=C(OCCO)c1[c]c(F)ccc1 + [H]     485.8